## Reaction enthalpies from bond strengths, calculated (isolated molecules, 298.15 K, bond dissociation enthalpies in kJ/mol, from a machine-learned potential, ±3 kJ/mol)

CC(=O)Oc1ccc(C(C)(C)C)cc1CN + CCl → CC(C)(C)C + CC(=O)Oc1ccc(Cl)cc1CN
Broken: C-C in CC(=O)Oc1ccc(C(C)(C)C)cc1CN 413.7, C-Cl in CCl 349.7
Formed: C-C in CC(C)(C)C 366.4, C-Cl in CC(=O)Oc1ccc(Cl)cc1CN 405.8
ΔH = 763.4 - 772.2 = -8.8 kJ/mol

CC(=O)Oc1ccc(CO)c(OC(C)=O)c1 + S → CC(=O)S + CC(=O)Oc1cc(O)ccc1CO
Broken: C-O in CC(=O)Oc1ccc(CO)c(OC(C)=O)c1 317.4, S-H in S 380.5
Formed: C-S in CC(=O)S 310.1, O-H in CC(=O)Oc1cc(O)ccc1CO 366.6
ΔH = 697.9 - 676.7 = 21.2 kJ/mol

CC(=O)Oc1ccc(Cl)cc1S(C)(=O)=O + ClCl → Cl + CC(=O)Oc1ccc(Cl)cc1S(=O)(=O)CCl
Broken: H-C in CC(=O)Oc1ccc(Cl)cc1S(C)(=O)=O 435.9, Cl-Cl in ClCl 242.0
Formed: H-Cl in Cl 431.1, C-Cl in CC(=O)Oc1ccc(Cl)cc1S(=O)(=O)CCl 342.6
ΔH = 677.9 - 773.7 = -95.8 kJ/mol